Enthalpies of isomers of C10H13NO2 (computed, gas phase, 298.15 K, ±2 kJ/mol)

isomer,enthalpy above the lowest of these (kJ/mol)
O=C(O)CCCCc1ccncc1,0
NC(=O)CCc1cccc(CO)c1,4
COc1cccc(NCC(C)=O)c1,105
NC[C@H](O)/C=C\Oc1ccccc1,159
C=C[C@H](CC#N)OC/C=C/C(C)=O,232
CN(C)/C=C/[C@H](C=O)c1ccco1,245
C[C@H](Cc1ccccc1)C[N+](=O)[O-],284
CC(C)(C)c1ccccc1[N+](=O)[O-],314